Tautomeric equilibria, calculated (isolated molecules, 298.15 K, ±3 kJ/mol)

tautomer A	tautomer B	ΔH (A to B) (kJ/mol)	ΔG (A to B) (kJ/mol)
[O-][N+](O)=C=C(O)Nc1cccc(S)c1	O=C(C[N+](=O)[O-])Nc1cccc(S)c1	-206.9	-208.0
O=C(C=[N+]([O-])O)N=C1C=CC=C(S)C1	O=C(C[N+](=O)[O-])Nc1cccc(S)c1	-154.5	-158.6
O=[N+]([O-])CC(O)=Nc1cccc(S)c1	O=C(C[N+](=O)[O-])Nc1cccc(S)c1	-50.4	-50.9
O=[N+]([O-])C=C(O)N=C1C=CCC(S)=C1	O=C(C[N+](=O)[O-])Nc1cccc(S)c1	-136.8	-140.0